Geometry and vibrations, calculated (isolated molecules, Å, at the energy minimum)

N#CCC1=C[C@H]1Cl, C5H4ClN

11
C5H4ClN
C 1.5121 0.7618 0.0932
H 1.3026 -0.9797 1.7881
Cl 2.6476 0.3543 -1.2346
C 1.0364 -0.3028 0.9989
C -2.0119 -0.9191 0.0483
H 1.7016 1.7780 0.4102
H -1.5983 1.0335 -0.5827
N -2.7088 -1.6869 0.5576
C -1.1172 0.0553 -0.5771
C 0.1864 0.1305 0.1163
H -0.9503 -0.2249 -1.6182

Harmonic vibrations (cm^-1): 47, 104, 152, 300, 348, 368, 417, 554, 679, 769, 797, 934, 941, 990, 1040, 1086, 1180, 1239, 1292, 1362, 1460, 1824, 2306, 3060, 3102, 3162, 3297
Zero-point energy: 196.3 kJ/mol
Entropy at 298.15 K (vibrations below 60 cm^-1 counted as 60): 357.6 J/(mol K)
Rotational constants (GHz): 7.034, 0.957, 0.909

N#CCC1=C[C@H]1N, C5H6N2

13
C5H6N2
H 1.9055 -1.0511 -2.2229
N 1.1045 -0.5411 -1.8753
H -1.4672 1.3899 -0.4115
N -2.7672 0.4098 2.2906
H 0.2847 -1.1071 -2.0539
H -0.5055 2.0870 0.8745
H 2.2084 0.1486 -0.2326
C 0.5078 -1.0758 0.5912
C -1.9838 0.7523 1.5134
H 0.3962 -2.0050 1.1203
C 1.2397 -0.2861 -0.4591
C -0.9757 1.1634 0.5350
C 0.0525 0.1152 0.3302

Harmonic vibrations (cm^-1): 50, 110, 180, 215, 295, 352, 430, 462, 566, 741, 764, 852, 925, 937, 945, 1005, 1050, 1072, 1206, 1238, 1261, 1361, 1431, 1462, 1650, 1804, 2304, 3060, 3099, 3113, 3270, 3499, 3591
Zero-point energy: 265.0 kJ/mol
Entropy at 298.15 K (vibrations below 60 cm^-1 counted as 60): 357.0 J/(mol K)
Rotational constants (GHz): 8.433, 1.335, 1.248

N#CCC1=C[C@H]1c1ccc(C#N)cc1, C12H8N2

22
C12H8N2
C 2.2889 1.0301 -1.3953
H 3.3284 1.2463 -1.5946
H 2.6993 -0.6887 -0.1895
C 1.2971 1.8491 -1.9359
C -0.9551 -1.4518 1.4256
C 1.6584 2.9740 -2.7480
C 0.5894 -0.3388 -0.3454
H -1.4336 0.2712 2.5530
N -3.9744 -1.5208 3.0797
H -1.4381 0.2749 -0.7082
H -1.6881 -2.8483 -0.2334
C -0.3940 0.4871 -0.8956
C -2.8783 -1.2028 2.8997
C 0.2405 -1.5029 0.5165
H -0.8801 -1.0878 3.5116
C -0.0487 1.5729 -1.6845
C 1.9297 -0.0532 -0.6074
C -1.0933 -2.2035 0.3856
H 1.1038 -2.0860 0.8281
H -0.8116 2.2085 -2.1097
N 1.9493 3.8848 -3.4017
C -1.4894 -0.8143 2.6493

Harmonic vibrations (cm^-1): 29, 30, 65, 102, 128, 133, 206, 243, 296, 349, 351, 381, 409, 460, 502, 541, 556, 597, 653, 707, 742, 749, 778, 838, 855, 862, 926, 940, 977, 982, 992, 1018, 1037, 1061, 1126, 1150, 1196, 1223, 1238, 1252, 1300, 1330, 1352, 1388, 1449, 1461, 1546, 1611, 1659, 1842, 2281, 2305, 3055, 3091, 3095, 3181, 3183, 3208, 3209, 3291
Zero-point energy: 427.8 kJ/mol
Entropy at 298.15 K (vibrations below 60 cm^-1 counted as 60): 467.4 J/(mol K)
Rotational constants (GHz): 1.951, 0.289, 0.267

N#CCC1=C[C@H]1c1ccc(F)cc1, C11H8FN

21
C11H8FN
C 0.1765 -3.9955 0.1036
C -0.3789 -0.2997 1.3350
N 0.8816 -4.9106 0.1191
H 1.6394 -1.3575 2.2878
C 0.7163 -1.2556 1.7488
H -0.8083 -2.4645 -0.9277
H -1.6962 2.0348 1.0967
C -0.1215 0.7883 0.3470
C 0.8910 0.6838 -0.6086
C -0.7015 2.9656 -0.5540
H 1.8951 1.6288 -2.2734
H 1.5170 -0.1985 -0.6302
C 0.3091 2.8225 -1.4856
H -1.6975 -3.1248 0.4306
C -0.1813 -1.7391 0.9552
H -1.3057 3.8605 -0.5515
F 0.5178 3.8070 -2.3762
H -1.1543 -0.0569 2.0579
C -0.9091 1.9385 0.3602
C -0.7033 -2.8255 0.0965
C 1.1138 1.6985 -1.5312

Harmonic vibrations (cm^-1): 28, 31, 74, 114, 150, 192, 295, 302, 351, 362, 415, 423, 436, 496, 543, 595, 644, 718, 734, 773, 780, 832, 855, 857, 926, 939, 958, 978, 981, 1021, 1032, 1061, 1111, 1150, 1176, 1237, 1248, 1268, 1302, 1321, 1352, 1384, 1454, 1461, 1552, 1643, 1659, 1836, 2304, 3055, 3088, 3094, 3178, 3180, 3214, 3215, 3287
Zero-point energy: 410.7 kJ/mol
Entropy at 298.15 K (vibrations below 60 cm^-1 counted as 60): 445.8 J/(mol K)
Rotational constants (GHz): 2.097, 0.349, 0.321